Proton affinities, computed (isolated molecules, 298.15 K, ±2 kJ/mol)

**CC(=O)Oc1cccc(CCc2ccccc2)c1**

ion formed	atom	proton affinity (kJ/mol)
CC(=[OH+])Oc1cccc(CCc2ccccc2)c1	O	872

**CC(=O)Oc1cccc(CN)c1**

ion formed	atom	proton affinity (kJ/mol)
CC(=O)Oc1cccc(C[NH3+])c1	N	932
CC(=[OH+])Oc1cccc(CN)c1	O	840
CC(=O)[OH+]c1cccc(CN)c1	O	776

**CC(=O)Oc1cccc(Cc2cccs2)c1**

ion formed	atom	proton affinity (kJ/mol)
CC(=[OH+])Oc1cccc(Cc2cccs2)c1	O	838
CC(=O)[OH+]c1cccc(Cc2cccs2)c1	O	776

**CC(=O)c1cccc(CCC#N)c1**

ion formed	atom	proton affinity (kJ/mol)
CC(=[OH+])c1cccc(CCC#N)c1	O	882

**CC(=O)c1cccc(CCC(=O)O)c1**

ion formed	atom	proton affinity (kJ/mol)
CC(=[OH+])c1cccc(CCC(=O)O)c1	O	878
CC(=O)c1cccc(CCC(O)=[OH+])c1	O	834

**CC(C)(C)c1cccc(CO)c1**

ion formed	atom	proton affinity (kJ/mol)
CC(C)(C)c1cccc(C[OH2+])c1	O	811

**CC(C)Cc1cccc(C(=O)N=[N+]=[N-])c1**

ion formed	atom	proton affinity (kJ/mol)
CC(C)Cc1cccc(C(=[OH+])N=[N+]=[N-])c1	O	848

**CC(C)Cc1cccc(C=O)c1**

ion formed	atom	proton affinity (kJ/mol)
CC(C)Cc1cccc(C=[OH+])c1	O	850